Computed isomers (gas phase, 298.15 K)

C13H24FN3O4S (±1.3 kJ/mol):

isomer: relative enthalpy (kJ/mol)
C#CN1[C@H](S(C)(=O)=O)[C@H](CCO)[C@@H](CN)C[C@@]1(N)[C@@H](F)CO: 21.2
C#CN1[C@H](S(C)(=O)=O)[C@H](CCO)[C@@H](CN)C[C@@]1(N)[C@H](F)CO: 19.6
C#CN1[C@H](S(C)(=O)=O)[C@H](CCO)[C@@H](CN)C[C@]1(N)[C@@H](F)CO: 15.1
C#CN1[C@H](S(C)(=O)=O)[C@@H](CCO)[C@H](CN)C[C@]1(N)[C@H](F)CO: 0.0

C10H18SSi (±2 kJ/mol):

C=CC(C=C)S/C=C/[Si](C)(C)C: 198.1
C=C/C=C/S[C@H](C=C)[Si](C)(C)C: 177.6
CS/C=C/C=C/C=C/[Si](C)(C)C: 154.9
CS[C@@H]1C=C[C@@H]([Si](C)(C)C)C=C1: 95.2
CC(C)c1ccc([Si](C)(C)C)s1: 0.0

C14H23N3 (±1.1 kJ/mol):

CC[C@H](CCc1cn(C)nn1)C[C@@]12CC[C@@H]1C2: 0.5
CC[C@H](CCc1cn(C)nn1)C[C@]12CC[C@H]1C2: 0.0

C12H9NO (±3 kJ/mol):

C#CC(C#C)NC(=O)c1ccccc1: 308.3
C#Cc1cc(Cc2ccccc2)no1: 279.9
C(#Cc1ccco1)Cc1ccncc1: 221.5
C#Cc1nc(Cc2ccccc2)co1: 188.0
CC(=O)C#CCc1ccc(C#N)cc1: 167.4
N#Cc1ccc([C@H]2C=C(C=O)C2)cc1: 160.7
C=CCC(=C=O)c1ccc(C#N)cc1: 134.5
C#Cc1c[nH]c2cc(C(C)=O)ccc12: 106.4
N#Cc1cocc1Cc1ccccc1: 62.1
N#Cc1ccc(Cc2ccccc2)o1: 60.7
O=Cc1cccnc1-c1ccccc1: 6.1
O=Cc1ccnc(-c2ccccc2)c1: 0.0